Calculated enthalpies of homolysis (gas phase, 298.15 K, machine-learned potential, ±1.8 kJ/mol):

CP(C)CF

bond	radicals formed	enthalpy of homolysis (kJ/mol)
C-P	[CH3] + C[P]CF	318.5
C-P	C[P]C + [CH2]F	304.6
C-F	[CH2]P(C)C + [F]	440.5
C-H	[CH2]P(C)CF + [H]	412.5
C-H	CP(C)[CH]F + [H]	405.5

C[Si](C)(C)CF

bond	radicals formed	enthalpy of homolysis (kJ/mol)
C-Si	[CH3] + C[Si](C)CF	387.8
C-Si	C[Si](C)C + [CH2]F	365.3
C-F	[CH2][Si](C)(C)C + [F]	439.1
C-H	[CH2][Si](C)(C)CF + [H]	422.6
C-H	C[Si](C)(C)[CH]F + [H]	396.1

FCC(F)(F)F

bond	radicals formed	enthalpy of homolysis (kJ/mol)
C-F	[F] + [CH2]C(F)(F)F	461.7
C-C	[CH2]F + F[C](F)F	409.3
C-F	FC[C](F)F + [F]	528.6
C-H	F[CH]C(F)(F)F + [H]	428.4

FCCF

bond	radicals formed	enthalpy of homolysis (kJ/mol)
C-F	[F] + [CH2]CF	469.0
C-C	[CH2]F + [CH2]F	387.7
C-H	F[CH]CF + [H]	416.3

FCF

bond	radicals formed	enthalpy of homolysis (kJ/mol)
C-F	[F] + [CH2]F	500.5
C-H	F[CH]F + [H]	425.1

FCOC(F)(F)F

bond	radicals formed	enthalpy of homolysis (kJ/mol)
C-F	[F] + [CH2]OC(F)(F)F	483.5
C-O	[CH2]F + [O]C(F)(F)F	429.9
C-O	[O]CF + F[C](F)F	413.6
C-F	FCO[C](F)F + [F]	534.5
C-H	F[CH]OC(F)(F)F + [H]	428.4

FCOc1ccccc1

bond	radicals formed	enthalpy of homolysis (kJ/mol)
C-F	[F] + [CH2]Oc1ccccc1	483.1
C-O	[CH2]F + [O]c1ccccc1	308.1
C-O	[O]CF + [c]1ccccc1	411.6
C-H	F[CH]Oc1ccccc1 + [H]	418.3
C-H	FCOc1[c]cccc1 + [H]	474.4
C-H	FCOc1c[c]ccc1 + [H]	471.4
C-H	FCOc1cc[c]cc1 + [H]	475.5